Conformers of CP(C)[C@]12CCC[C@@]1(B(O)O)CCC[C@@H](Br)C2, calculated (isolated molecules, atoms numbered as in the SMILES, hydrogens last, ±0.4 kJ/mol):

conformer	shape	relative energy (kJ/mol)
1	C1-P2-C4-C5 42°; C7-C8-B9-O10 169°; C8-B9-O10-H30 -177°; C8-B9-O11-H31 -3°	0.0
2	C1-P2-C4-C5 41°; C7-C8-B9-O10 168°; C8-B9-O10-H30 -178°; C8-B9-O11-H31 174°	11.0
3	C1-P2-C4-C5 59°; C7-C8-B9-O10 19°; C8-B9-O10-H30 174°; C8-B9-O11-H31 179°	13.3